Computed geometry and vibrations of CC(C)[C@](O)(C#N)CBr, C6H10BrNO (isolated molecules, Å, at the energy minimum):

Frequencies (harmonic, cm-1): 72, 83, 135, 143, 188, 211, 228, 252, 322, 349, 396, 415, 427, 469, 595, 623, 691, 702, 865, 906, 942, 977, 1003, 1039, 1113, 1144, 1204, 1212, 1252, 1264, 1349, 1365, 1384, 1412, 1431, 1467, 1499, 1501, 1516, 1524, 2284, 3040, 3043, 3047, 3108, 3115, 3120, 3124, 3149, 3190, 3760
Zero-point energy: 405 kJ/mol
Entropy at 298.15 K (vibrations below 60 cm^-1 counted as 60): 427.1 J/(mol K)
Rotational constants (GHz): 2.048, 0.631, 0.605

19
CC(C)[C@](O)(C#N)CBr
H 2.00 -0.19 -1.80
H -1.76 -0.67 0.99
H -1.88 0.84 -1.13
H 0.47 1.42 0.74
H 2.11 -0.33 1.08
C -1.14 1.50 -0.68
C -0.26 0.73 0.30
H -0.49 -0.35 2.19
C -0.27 -1.29 -1.14
N -0.98 -2.05 -1.65
O 1.36 0.41 -1.40
H -1.72 0.86 1.86
C 1.52 -1.05 0.52
C -1.10 0.10 1.40
C 0.61 -0.31 -0.46
H -1.67 2.28 -0.14
H 0.96 -1.69 1.19
H -0.55 1.96 -1.47
Br 2.78 -2.19 -0.41